Effects of one substituent, calculated (gas phase, 298.15 K, machine-learned potential, ±0.6 kcal/mol)

**Bond dissociation enthalpy**

| substituent | molecule | product | bond dissociation enthalpy (kcal/mol) |
| --- | --- | --- | --- |
| 4-(trifluoromethyl)phenyl | O[SiH2]OCc1ccc(C(F)(F)F)cc1 | O[SiH2]O[CH]c1ccc(C(F)(F)F)cc1 + [H] | 83.0 |
| carbamoyl | NC(=O)CO[SiH2]O | NC(=O)[CH]O[SiH2]O + [H] | 85.6 |
| mercapto | O[SiH2]OCS | O[SiH2]O[CH]S + [H] | 94.7 |
| methoxymethyl | COCCO[SiH2]O | COC[CH]O[SiH2]O + [H] | 95.5 |
| aminomethyl | NCCO[SiH2]O | NC[CH]O[SiH2]O + [H] | 95.8 |
| H | CO[SiH2]O | [CH2]O[SiH2]O + [H] | 97.1 |

| substituent | molecule | product | bond dissociation enthalpy (kcal/mol) |
| --- | --- | --- | --- |
| aminomethyl | COP(=O)(OC)c1cccc(CCN)c1 | COP(=O)(OC)c1[c]c(CCN)ccc1 + [H] | 112.9 |
| ethyl | CCCc1cccc(P(=O)(OC)OC)c1 | CCCc1[c]c(P(=O)(OC)OC)ccc1 + [H] | 113.1 |
| H | COP(=O)(OC)c1cccc(C)c1 | COP(=O)(OC)c1[c]c(C)ccc1 + [H] | 113.1 |
| dimethylamino | COP(=O)(OC)c1cccc(CN(C)C)c1 | COP(=O)(OC)c1[c]c(CN(C)C)ccc1 + [H] | 113.2 |
| acetyl | COP(=O)(OC)c1cccc(CC(C)=O)c1 | COP(=O)(OC)c1[c]c(CC(C)=O)ccc1 + [H] | 113.2 |
| carboxy | COP(=O)(OC)c1cccc(CC(=O)O)c1 | COP(=O)(OC)c1[c]c(CC(=O)O)ccc1 + [H] | 113.4 |
| methoxycarbonyl | COC(=O)Cc1cccc(P(=O)(OC)OC)c1 | COC(=O)Cc1[c]c(P(=O)(OC)OC)ccc1 + [H] | 113.5 |
| cyano | COP(=O)(OC)c1cccc(CC#N)c1 | COP(=O)(OC)c1[c]c(CC#N)ccc1 + [H] | 113.6 |

**Loss of hydrogen bromide**

| substituent | molecule | product | reaction enthalpy (kcal/mol) |
| --- | --- | --- | --- |
| carboxy | O=C(O)C(Br)Cc1ccccc1 | O=C(O)C=Cc1ccccc1 + Br | 10.0 |
| 2-furyl | BrC(Cc1ccccc1)c1ccco1 | C(=Cc1ccco1)c1ccccc1 + Br | 10.6 |
| acetyl | CC(=O)C(Br)Cc1ccccc1 | CC(=O)C=Cc1ccccc1 + Br | 12.0 |
| 4-methoxyphenyl | COc1ccc(C(Br)Cc2ccccc2)cc1 | COc1ccc(C=Cc2ccccc2)cc1 + Br | 12.8 |
| bromo | BrC(Br)Cc1ccccc1 | BrC=Cc1ccccc1 + Br | 13.3 |
| H | BrCCc1ccccc1 | C=Cc1ccccc1 + Br | 15.2 |